**Computed electron affinities of radicals (gas phase, 298.15 K, from a machine-learned potential, ±0.5 kcal/mol)**

| radical | anion | electron affinity (kcal/mol) |
| --- | --- | --- |
| CC(=O)N[C]1CC(C(C)C)OC1=O | CC(=O)N[C-]1CC(C(C)C)OC1=O | 39.8 |
| [CH2]C(=O)NC1CC(C(C)C)OC1=O | [CH2-]C(=O)NC1CC(C(C)C)OC1=O | 42.7 |
| CN([CH]C(N)=O)C(=O)CCO | CN([CH-]C(N)=O)C(=O)CCO | 49.9 |
| CN(CC(N)=O)C(=O)[CH]CO | CN(CC(N)=O)C(=O)[CH-]CO | 53.8 |
| O=C1[CH]CC(S)CC1[N+](=O)[O-] | O=C1[CH-]CC(S)CC1[N+](=O)[O-] | 58.6 |
| O=C1CCC([S])CC1[N+](=O)[O-] | O=C1CCC([S-])CC1[N+](=O)[O-] | 69.3 |
| CC(=O)[N]C1CC(C(C)C)OC1=O | CC(=O)[N-]C1CC(C(C)C)OC1=O | 70.8 |
| CN(CC([NH])=O)C(=O)CCO | CN(CC([NH-])=O)C(=O)CCO | 81.9 |